Deprotonation enthalpies, calculated (gas phase, 298.15 K, machine-learned potential, ±2 kJ/mol)

Cc1ccc(COB(O)O)cc1

| ion formed | atom | deprotonation enthalpy (kJ/mol) |
| --- | --- | --- |
| Cc1ccc(COB([O-])O)cc1 | O | 1480.5 |

N#Cc1c[nH]nn1

| ion formed | atom | deprotonation enthalpy (kJ/mol) |
| --- | --- | --- |
| N#Cc1c[n-]nn1 | N | 1348.7 |